Conformers (calculated, isolated molecules, atoms numbered as in the SMILES, hydrogens last, from a machine-learned potential, ±0.1 kcal/mol):

CNC(C)(C)[C@@]1(Oc2cccc(O)c2)O[C@@H]2SCN[C@@H]2[C@H]1F:

conformer,shape,ΔE (kcal/mol)
1,C1-N2-C3-C4 79°; N2-C3-C6-O7 -175°; C3-C6-O7-C8 -177°; C6-O7-C8-C9 114°; C11-C12-O13-H36 -173°,0.00
2,C1-N2-C3-C4 -166°; N2-C3-C6-O7 178°; C3-C6-O7-C8 75°; C6-O7-C8-C9 -135°; C11-C12-O13-H36 -179°,1.99
3,C1-N2-C3-C4 -45°; N2-C3-C6-O7 70°; C3-C6-O7-C8 175°; C6-O7-C8-C9 110°; C11-C12-O13-H36 -173°,2.31
4,C1-N2-C3-C4 -65°; N2-C3-C6-O7 58°; C3-C6-O7-C8 76°; C6-O7-C8-C9 44°; C11-C12-O13-H36 1°,2.76
5,C1-N2-C3-C4 -166°; N2-C3-C6-O7 177°; C3-C6-O7-C8 72°; C6-O7-C8-C9 50°; C11-C12-O13-H36 0°,2.77

CNC(C)(C)[C@@]1(Oc2cccc(O)c2)O[C@@H]2SCN[C@H]2[C@@H]1F:

conformer,shape,ΔE (kcal/mol)
1,C1-N2-C3-C4 -27°; N2-C3-C6-O7 -178°; C3-C6-O7-C8 174°; C6-O7-C8-C9 114°; C11-C12-O13-H36 -174°,0.00
2,C1-N2-C3-C4 -50°; N2-C3-C6-O7 -174°; C3-C6-O7-C8 170°; C6-O7-C8-C9 110°; C11-C12-O13-H36 0°,0.05
3,C1-N2-C3-C4 -27°; N2-C3-C6-O7 -178°; C3-C6-O7-C8 172°; C6-O7-C8-C9 -73°; C11-C12-O13-H36 0°,0.82
4,C1-N2-C3-C4 -27°; N2-C3-C6-O7 -178°; C3-C6-O7-C8 170°; C6-O7-C8-C9 109°; C11-C12-O13-H36 -1°,0.91
5,C1-N2-C3-C4 -59°; N2-C3-C6-O7 69°; C3-C6-O7-C8 172°; C6-O7-C8-C9 113°; C11-C12-O13-H36 -175°,3.25

O=C(O)[C@@](Cc1csnn1)(c1nnccc1Cl)C(F)F:

conformer,shape,ΔE (kcal/mol)
1,O1-C2-O3-H21 1°; O1-C2-C4-C5 9°; C2-C4-C5-C6 162°; C4-C5-C6-C7 101°; C2-C4-C11-N12 127°,0.00
2,O1-C2-O3-H21 -3°; O1-C2-C4-C5 90°; C2-C4-C5-C6 58°; C4-C5-C6-C7 93°; C2-C4-C11-N12 -139°,0.17
3,O1-C2-O3-H21 -1°; O1-C2-C4-C5 -168°; C2-C4-C5-C6 161°; C4-C5-C6-C7 99°; C2-C4-C11-N12 125°,0.63
4,O1-C2-O3-H21 -3°; O1-C2-C4-C5 -3°; C2-C4-C5-C6 77°; C4-C5-C6-C7 -87°; C2-C4-C11-N12 -19°,1.10
5,O1-C2-O3-H21 -1°; O1-C2-C4-C5 -167°; C2-C4-C5-C6 148°; C4-C5-C6-C7 61°; C2-C4-C11-N12 122°,1.26

O[C@@H]1CC[C@@]2(OCC#CF)CCCC[C@@H]2C1:

conformer,shape,ΔE (kcal/mol)
1,H17-O1-C2-C3 176°; C4-C5-O6-C7 61°; C5-O6-C7-C8 120°; O1 on C2 equatorial; O6 on C5 axial; C11 on C5 equatorial; C14 on C15 equatorial; C4 on C5 equatorial; O6 on C5 axial; C16 on C15 equatorial,0.00
2,H17-O1-C2-C3 80°; C4-C5-O6-C7 73°; C5-O6-C7-C8 -163°; hydrogen bond O1-H···O6 1.97 Å,3.05
3,H17-O1-C2-C3 84°; C4-C5-O6-C7 61°; C5-O6-C7-C8 134°; hydrogen bond O1-H···O6 1.93 Å,4.09
4,H17-O1-C2-C3 -55°; C4-C5-O6-C7 -36°; C5-O6-C7-C8 81°; O1 on C2 equatorial; O6 on C5 axial; C11 on C5 equatorial; C14 on C15 equatorial; C4 on C5 equatorial; O6 on C5 axial; C16 on C15 equatorial,5.38

O[C@@H]1CC[C@@]2(OCC#CF)CCCC[C@H]2C1:

conformer,shape,ΔE (kcal/mol)
1,H17-O1-C2-C3 -179°; C4-C5-O6-C7 -52°; C5-O6-C7-C8 -160°; O1 on C2 axial; O6 on C5 equatorial; C11 on C5 axial; C14 on C15 equatorial; C4 on C5 equatorial; O6 on C5 axial; C16 on C15 axial,0.00
2,H17-O1-C2-C3 66°; C4-C5-O6-C7 67°; C5-O6-C7-C8 -175°; O1 on C2 axial; O6 on C5 equatorial; C11 on C5 axial; C14 on C15 equatorial; C4 on C5 equatorial; O6 on C5 axial; C16 on C15 axial,0.18
3,H17-O1-C2-C3 68°; C4-C5-O6-C7 -32°; C5-O6-C7-C8 -65°; O1 on C2 axial; O6 on C5 equatorial; C11 on C5 axial; C14 on C15 equatorial; C4 on C5 equatorial; O6 on C5 axial; C16 on C15 axial,1.15
4,H17-O1-C2-C3 52°; C4-C5-O6-C7 63°; C5-O6-C7-C8 -160°; hydrogen bond O1-H···O6 1.97 Å,4.09
5,H17-O1-C2-C3 54°; C4-C5-O6-C7 56°; C5-O6-C7-C8 -179°; hydrogen bond O1-H···O6 1.95 Å,4.17

O[C@@H]1CC[C@]2(OCC#CF)CCCC[C@@H]2C1:

conformer,shape,ΔE (kcal/mol)
1,H17-O1-C2-C3 178°; C4-C5-O6-C7 -61°; C5-O6-C7-C8 -175°; O1 on C2 equatorial; O6 on C5 equatorial; C11 on C5 axial; C14 on C15 equatorial; C4 on C5 equatorial; O6 on C5 axial; C16 on C15 axial,0.00
2,H17-O1-C2-C3 -57°; C4-C5-O6-C7 73°; C5-O6-C7-C8 -165°; O1 on C2 equatorial; O6 on C5 equatorial; C11 on C5 axial; C14 on C15 equatorial; C4 on C5 equatorial; O6 on C5 axial; C16 on C15 axial,0.75
3,H17-O1-C2-C3 177°; C4-C5-O6-C7 53°; C5-O6-C7-C8 161°; O1 on C2 equatorial; O6 on C5 equatorial; C11 on C5 axial; C14 on C15 equatorial; C4 on C5 equatorial; O6 on C5 axial; C16 on C15 axial,0.95
4,H17-O1-C2-C3 62°; C4-C5-O6-C7 53°; C5-O6-C7-C8 -95°; O1 on C2 equatorial; O6 on C5 equatorial; C11 on C5 axial; C14 on C15 equatorial; C4 on C5 equatorial; O6 on C5 axial; C16 on C15 axial,1.04
5,H17-O1-C2-C3 -168°; C4-C5-O6-C7 -64°; C5-O6-C7-C8 170°,5.79